Tautomers, calculated (isolated molecules, 298.15 K, ±0.5 kcal/mol)

tautomer A	tautomer B	ΔH (A to B) (kcal/mol)	ΔG (A to B) (kcal/mol)
CCCC=CC(=O)CSC	CCCC=CC(O)=CSC	4.9	5.3
CCCC=CC(=O)CSC	CCC=CCC(O)=CSC	8.0	8.5
CCCC=CC(=O)CSC	CCC=CC=C(O)CSC	5.3	5.8
CCCC=CC(=O)CSC	CCC=CCC(=O)CSC	1.6	2.0
C#Cc1cccc(C(=O)NCC(C)C)c1	C#Cc1cccc(C(O)=NCC(C)C)c1	13.4	13.5
CC(=O)NN1CC1CC(=O)O	CC(O)=NN1CC1CC(=O)O	2.5	2.2
CC(=O)NN1CC1CC(=O)O	CC(O)=NN1CC1C=C(O)O	26.8	26.5
CC(=O)NN1CC1CC(=O)O	C=C(O)NN1CC1C=C(O)O	44.6	44.6
CC(=O)NN1CC1CC(=O)O	CC(=O)NN1CC1C=C(O)O	17.3	17.5
C=C(C)CC(N=O)c1ccccc1	C=C(C)CC(=NO)c1ccccc1	-18.6	-17.9
CC(C)(C)C1CC1C=CCC(=O)O	CC(C)(C)C1CC1C=CC=C(O)O	21.2	20.8
N#CC1CCC([N+](=O)[O-])CC1	N#CC1CCC(=[N+]([O-])O)CC1	11.9	11.9
O=C1CCC1CCl	OC1=C(CCl)CC1	12.2	12.6
O=C1CCC1CCl	OC1=CCC1CCl	13.1	13.8
C=C(C)CC(OC(C)=O)C(C)C	C=C(C)CC(OC(=C)O)C(C)C	28.2	28.7